# Bond dissociation enthalpies of C1=CC(Cc2ccccc2)C=CO1 (calculated, isolated molecules, 298.15 K, from a machine-learned potential, ±0.02 eV)

bond,radicals formed,bond dissociation enthalpy (eV)
C-H,[C]1=CC(Cc2ccccc2)C=CO1 + [H],4.919
C-H,[C]1=COC=CC1Cc1ccccc1 + [H],4.907
C-H,[c]1ccc(CC2C=COC=C2)cc1 + [H],4.894
C-H,[c]1ccccc1CC1C=COC=C1 + [H],4.886
C-H,[c]1cccc(CC2C=COC=C2)c1 + [H],4.877
C-C,[CH2]C1C=COC=C1 + [c]1ccccc1,4.511
C-H,[CH](c1ccccc1)C1C=COC=C1 + [H],3.862
C-H,C1=C[C](Cc2ccccc2)C=CO1 + [H],3.256
C-C,[CH]1C=COC=C1 + [CH2]c1ccccc1,2.278